Reaction energies (computed, isolated molecules, 298.15 K, from a machine-learned potential, ±3 kJ/mol)

reaction                                                                 reaction enthalpy (kJ/mol)  Gibbs energy of reaction (kJ/mol)
O=C1C=CC(=O)C(Cl)=C1 + [H][H] → O=C1C=CC(O)C(Cl)=C1                      -63                         -26
O=C1C=CC(=O)C(Cl)=C1 + CN → CN=C1C=CC(=O)C(Cl)=C1 + O                    -24                         -20
O=C1C=CC(=O)C(Cl)=C1 + Cl → O=C1C=CC(=O)C(Cl)(Cl)C1                      -20                         25
O=C1C=CC(=O)C(Cl)=C1 + NO → O=C1C=CC(=NO)C=C1Cl + O                      -71                         -64
O=C1NC(=O)C(C2CCC2)C1F + [H][H] → CCCCC1C(=O)NC(=O)C1F                   -141                        -111
O=C1NC(=O)C(C2CCC2)C1F + [H][H] → CCC(C)C1C(=O)NC(=O)C1F                 -146                        -116
O=C1NC(=O)C(C2CCC2)C1F + ClCl → O=C1NC(=O)C(C2(Cl)CCC2)C1F + Cl          -135                        -131
O=C1NC(=O)C(C2CCC2)C1F + ClCl → O=C1NC(=O)C(C2CC(Cl)C2)C1F + Cl          -131                        -129
CC(N)C(=O)OCC(C)(C)C + ClCl → CC(N)C(=O)OCC(C)(C)CCl + Cl                -117                        -114
CC(N)C(=O)OCC(C)(C)C + O → CC(C)(C)CO + CC(N)C(=O)O                      21                          15
CC(N)C(=O)OCC(C)(C)C + ClCl → CC(C)(C)COC(=O)C(N)CCl + Cl                -120                        -114
CC(N)C(=O)OCC(C)(C)C + C → CC(C)(C)COC=O + CC(C)N                        37                          29
OCc1ccnc(F)n1 + ClCl → OCc1nc(F)ncc1Cl + Cl                              -112                        -110
OCc1ccnc(F)n1 + O[N+](=O)[O-] → O=[N+]([O-])c1cnc(F)nc1CO + O            -98                         -91
OCc1ccnc(F)n1 + ClCl → OC(Cl)c1ccnc(F)n1 + Cl                            -134                        -130
OCc1ccnc(F)n1 + ClCl → OCc1cc(Cl)nc(F)n1 + Cl                            -123                        -121
Fc1ccc(C2OC2Cl)cc1 + O → OC1OC1c1ccc(F)cc1 + Cl                          -5                          -1
Fc1ccc(C2OC2Cl)cc1 + O[N+](=O)[O-] → O=[N+]([O-])c1cc(C2OC2Cl)ccc1F + O  -93                         -87
Fc1ccc(C2OC2Cl)cc1 + O → OC(Cl)C(O)c1ccc(F)cc1                           -103                        -57
Fc1ccc(C2OC2Cl)cc1 → Fc1ccc(C2=CO2)cc1 + Cl                              242                         192
O=C(CO)Cc1ccncc1 + [H][H] → OCC(O)Cc1ccncc1                              -66                         -30
O=C(CO)Cc1ccncc1 → O=CC(=O)Cc1ccncc1 + [H][H]                            99                          62
O=C(CO)Cc1ccncc1 + O[N+](=O)[O-] → O=C(CO)Cc1ccncc1[N+](=O)[O-] + O      -115                        -107
O=C(CO)Cc1ccncc1 + C → CC(=O)Cc1ccncc1 + CO                              26                          15
NC(=O)N1CCOC(O)C1 → NC(=O)N1C=COCC1 + O                                  47                          -6
NC(=O)N1CCOC(O)C1 + ClCl → NC(=O)N1CCOC(O)(Cl)C1 + Cl                    -146                        -146
NC(=O)N1CCOC(O)C1 → NC(=O)N1CCOC(=O)C1 + [H][H]                          44                          -1
NC(=O)N1CCOC(O)C1 + O → N + O=C(O)N1CCOC(O)C1                            -1                          -4
O=[N+]([O-])c1ncccc1C1CC1 + 3 [H][H] → Nc1ncccc1C1CC1 + 2 O              -500                        -485
O=[N+]([O-])c1ncccc1C1CC1 + [H][H] → CCCc1cccnc1[N+](=O)[O-]             -152                        -120
O=[N+]([O-])c1ncccc1C1CC1 + ClCl → O=[N+]([O-])c1ncccc1C1(Cl)CC1 + Cl    -111                        -107
O=[N+]([O-])c1ncccc1C1CC1 + ClCl → O=[N+]([O-])c1ncc(Cl)cc1C1CC1 + Cl    -116                        -114